**Enthalpies of homolysis, calculated (isolated molecules, 298.15 K, ±0.6 kcal/mol)**

C=NC(=O)Cc1ccncc1:

bond	radicals formed	enthalpy of homolysis (kcal/mol)
C-H	C=NC(=O)Cc1[c]cncc1 + hydrogen atom, [H]	113.6
C-H	C=NC(=O)Cc1c[c]ncc1 + hydrogen atom, [H]	107.3
C-H	[CH]=NC(=O)Cc1ccncc1 + hydrogen atom, [H]	98.6
C-C	[CH2]C(=O)N=C + [c]1ccncc1	96.8
C-H	C=NC(=O)[CH]c1ccncc1 + hydrogen atom, [H]	85.3
C-N	C=[N] + O=[C]Cc1ccncc1	74.4
C-C	C=N[C]=O + [CH2]c1ccncc1	58.4

CC(=O)Oc1ccc2cc([N+](=O)[O-])oc2c1:

bond	radicals formed	enthalpy of homolysis (kcal/mol)
C-H	CC(=O)Oc1ccc2[c]c([N+](=O)[O-])oc2c1 + hydrogen atom, [H]	122.2
C-H	CC(=O)Oc1[c]c2oc([N+](=O)[O-])cc2cc1 + hydrogen atom, [H]	118.0
C-H	CC(=O)Oc1c[c]c2cc([N+](=O)[O-])oc2c1 + hydrogen atom, [H]	114.4
C-H	CC(=O)Oc1[c]cc2cc([N+](=O)[O-])oc2c1 + hydrogen atom, [H]	114.4
C-O	CC([O])=O + O=[N+]([O-])c1cc2cc[c]cc2o1	99.8
C-H	[CH2]C(=O)Oc1ccc2cc([N+](=O)[O-])oc2c1 + hydrogen atom, [H]	98.6
C-C	methyl radical, [CH3] + O=[C]Oc1ccc2cc([N+](=O)[O-])oc2c1	94.9
C-N	CC(=O)Oc1ccc2c[c]oc2c1 + O=[N+][O-]	74.7
C-O	acetyl radical, C[C]=O + [O]c1ccc2cc([N+](=O)[O-])oc2c1	74.3